Torsional profiles (computed, gas phase, the rest relaxed at each angle, atoms numbered as in the SMILES, hydrogens last, machine-learned potential, ±0.1 kcal/mol):

C/N=C/Cc1ccc(Cl)cc1:

N2-C3-C4-C5 angle (degrees)  torsional energy (kcal/mol)
0                            1.3
60                           1.9
120                          0.0
180                          1.9
240                          0.0
300                          1.9

C#CC[N+](=O)[O-]:

C2-C3-N4-O5 angle (degrees)  torsional energy (kcal/mol)
0                            0.0
60                           0.3
120                          0.3
180                          0.0
240                          0.3
300                          0.3